## Calculated reaction energies (gas phase, 298.15 K, from a machine-learned potential, ±0.8 kcal/mol)

reaction	type	heat of reaction (kcal/mol)	Gibbs energy of reaction (kcal/mol)	log10 K
C#Cc1cccc(NCC(F)(F)F)c1 + [H][H] (hydrogen) → C=Cc1cccc(NCC(F)(F)F)c1	hydrogenation of the C#C bond to C=C	-40.9	-32.2	23.6
C#Cc1cccc(NCC(F)(F)F)c1 + C (methane) → C#C (acetylene) + Cc1cccc(NCC(F)(F)F)c1	exchange of groups with methane	8.0	7.2	-5.3